Computed positions (Å) and forces (kcal/mol/Å, ±0.2), distorted molecules. Atoms in the order of the SMILES, hydrogens last

## CC(=O)OC[C@H](OC(F)(F)F)C(=O)O

Energy above the relaxed shape: 6.5 kcal/mol

{"atoms": ["C", "C", "O", "O", "C", "C", "O", "C", "F", "F", "F", "C", "O", "O", "H", "H", "H", "H", "H", "H", "H"],
 "positions": [[-2.341, 1.253, -1.932], [-0.925, 0.863, -1.645], [-0.248, 0.119, -2.307], [-0.483, 1.442, -0.507], [0.85, 1.108, -0.133], [0.918, -0.295, 0.445], [0.07, -0.362, 1.591], [-0.872, -1.316, 1.564], [-1.664, -1.162, 0.632], [-1.545, -1.262, 2.695], [-0.361, -2.541, 1.425], [2.353, -0.625, 0.817], [3.294, -0.222, 0.188], [2.446, -1.425, 1.882], [-2.473, 2.323, -1.807], [-2.99, 0.748, -1.218], [-2.599, 0.946, -2.939], [1.13, 1.835, 0.623], [1.52, 1.172, -0.985], [0.602, -1.012, -0.313], [3.389, -1.6, 2.009]],
 "forces": [[-0.1, -0.5, 0.1], [0.3, 0.8, 0.2], [-0.2, -0.3, -0.3], [-0.7, -0.3, -0.5], [0.6, -0.9, 0.4], [-1.2, 0.5, 2.7], [14.8, 6.8, 6.4], [60.0, -12.2, 69.4], [-86.3, 17.9, -101.4], [1.1, -0.7, 16.9], [11.1, -11.6, 7.1], [-1.5, -0.6, 0.5], [1.4, 0.4, -0.7], [0.8, -0.1, -0.3], [0.1, 0.1, 0.0], [0.0, 0.3, -0.2], [-0.2, 0.0, 0.0], [-0.1, 0.2, 0.1], [0.2, 0.3, -0.2], [0.3, -0.3, -0.3], [-0.5, 0.2, 0.0]]}

## C=C/C=C/C(=O)CC(F)F

Energy above the relaxed shape: 146.9 kcal/mol

{"atoms": ["C", "C", "C", "C", "C", "O", "C", "C", "F", "F", "H", "H", "H", "H", "H", "H", "H", "H"],
 "positions": [[-3.26, 1.342, 1.101], [-2.611, 0.564, 0.071], [-1.285, 0.17, 0.02], [-0.675, -0.451, -0.677], [0.758, -0.974, -0.781], [1.158, -1.804, -1.739], [1.68, -0.385, 0.231], [3.111, -0.555, -0.326], [3.214, 0.263, -1.347], [3.827, -0.269, 0.86], [-2.5, 1.894, 1.842], [-4.183, 1.593, 1.065], [-3.5, 0.178, -0.64], [-0.622, 0.759, 0.823], [-1.452, -1.069, -1.508], [1.466, 0.795, 0.189], [1.647, -0.805, 1.053], [3.27, -1.619, -0.428]],
 "forces": [[252.8, -43.5, -25.6], [-183.3, 38.6, 40.5], [-166.4, 344.8, 383.9], [220.0, -398.6, -425.8], [-4.5, -52.6, -85.6], [-50.7, 90.8, 108.9], [24.7, 130.6, -223.0], [-68.9, -17.0, 94.2], [38.8, 4.5, -8.6], [23.8, 19.1, -36.0], [-48.0, -31.1, -31.8], [-136.7, 32.6, -4.3], [63.3, 8.9, 24.0], [-34.8, -21.7, -22.5], [59.2, 34.1, 39.7], [10.8, -60.2, 16.7], [-17.2, -81.4, 187.1], [16.9, 2.1, -31.7]]}

## C=C(C)C/C(=N\CC)OC

Energy above the relaxed shape: 110.3 kcal/mol

{"atoms": ["C", "C", "C", "C", "C", "N", "C", "C", "O", "C", "H", "H", "H", "H", "H", "H", "H", "H", "H", "H", "H", "H", "H", "H", "H"],
 "positions": [[2.425, -0.144, 1.352], [1.253, 0.517, 1.195], [1.051, 1.993, 0.68], [-0.16, -0.14, 1.566], [-1.101, -0.086, 0.273], [-0.99, -0.809, -0.643], [0.006, -1.85, -0.836], [0.749, -1.421, -1.993], [-1.869, 1.031, 0.531], [-3.128, 1.157, -0.562], [3.205, 0.337, 1.042], [2.34, -1.141, 1.613], [0.625, 2.569, 1.26], [2.1, 2.298, 0.37], [0.641, 1.972, -0.38], [-0.58, 0.485, 2.415], [0.012, -1.182, 2.039], [-0.53, -2.718, -1.136], [0.515, -2.062, 0.072], [1.363, -0.5, -1.783], [1.624, -2.286, -2.151], [0.255, -1.364, -2.926], [-2.308, 1.427, -1.43], [-3.583, 1.902, -0.201], [-3.511, 0.283, -0.672]],
 "forces": [[-141.7, 7.6, 7.4], [-54.3, 5.6, 10.6], [158.5, -170.7, -179.3], [33.9, 1.8, 19.1], [37.0, 99.7, 200.2], [-30.3, -77.3, -135.4], [-62.9, 18.3, 11.7], [146.9, -30.2, -13.0], [-66.0, -31.2, -52.4], [277.2, 16.1, -56.5], [114.9, 50.0, -31.9], [11.8, -40.4, 14.0], [-97.3, 128.4, 128.7], [-22.2, 6.8, 23.1], [-9.1, -2.2, 35.3], [5.3, -15.4, -27.9], [-9.0, 33.1, -26.4], [-13.2, -22.2, 2.0], [22.9, -1.8, 11.5], [-18.6, -16.7, -8.5], [-45.6, 48.1, 3.1], [-20.4, 4.5, -12.9], [-71.0, -12.7, 33.6], [-86.2, 123.9, 57.1], [-60.7, -123.3, -13.3]]}

## CCN[C@H](CC(=O)O)C(=O)O

Energy above the relaxed shape: 13.4 kcal/mol

{"atoms": ["C", "C", "N", "C", "C", "C", "O", "O", "C", "O", "O", "H", "H", "H", "H", "H", "H", "H", "H", "H", "H", "H"],
 "positions": [[1.098, 2.226, 1.439], [-0.013, 1.194, 1.505], [0.311, -0.166, 0.933], [0.375, -0.084, -0.564], [-0.99, -0.211, -1.231], [-1.648, -1.525, -0.92], [-1.318, -2.274, -0.032], [-2.683, -1.777, -1.733], [1.318, -1.173, -1.082], [1.243, -1.623, -2.193], [2.254, -1.535, -0.207], [0.791, 3.144, 1.936], [1.995, 1.848, 1.926], [1.352, 2.482, 0.411], [-0.253, 0.986, 2.546], [-0.924, 1.6, 1.046], [-0.219, -0.826, 1.212], [0.823, 0.854, -0.9], [-1.658, 0.585, -0.895], [-0.896, -0.119, -2.311], [-3.045, -2.631, -1.464], [2.019, -1.066, 0.618]],
 "forces": [[3.3, -10.3, -4.5], [-8.8, -30.5, 6.8], [130.6, 188.5, -82.4], [-12.1, -23.8, 20.6], [1.3, 1.1, -3.1], [1.3, -1.8, 2.2], [-0.9, 0.4, -2.0], [-0.6, 0.1, -0.7], [-0.9, 0.4, -2.4], [0.8, -0.1, 0.3], [1.0, 1.1, 0.1], [-1.7, -1.3, 0.4], [0.6, 0.7, 0.1], [0.7, 0.6, -0.2], [-1.2, 4.4, 1.9], [1.3, -0.8, -0.5], [-113.1, -127.8, 53.0], [-0.3, 0.7, 10.1], [0.3, -0.1, 0.1], [-0.5, -0.2, -0.6], [0.1, 0.3, 0.1], [-1.3, -1.7, 0.7]]}